# Calculated bond dissociation enthalpies (isolated molecules, 298.15 K, machine-learned potential, ±3 kJ/mol)

## CC(=O)Nc1ccc2ccc(Cl)cc2n1

{"bond": "C-C", "radicals_formed": "methyl radical, [CH3] + O=[C]Nc1ccc2ccc(Cl)cc2n1", "bond_dissociation_enthalpy_kj_per_mol": 371}
{"bond": "C-N", "radicals_formed": "acetyl radical, C[C]=O + [NH]c1ccc2ccc(Cl)cc2n1", "bond_dissociation_enthalpy_kj_per_mol": 367}
{"bond": "C-N", "radicals_formed": "CC([NH])=O + Clc1ccc2cc[c]nc2c1", "bond_dissociation_enthalpy_kj_per_mol": 462}
{"bond": "C-Cl", "radicals_formed": "CC(=O)Nc1ccc2cc[c]cc2n1 + chlorine atom, [Cl]", "bond_dissociation_enthalpy_kj_per_mol": 405}
{"bond": "C-H", "radicals_formed": "[CH2]C(=O)Nc1ccc2ccc(Cl)cc2n1 + hydrogen atom, [H]", "bond_dissociation_enthalpy_kj_per_mol": 410}
{"bond": "N-H", "radicals_formed": "CC(=O)[N]c1ccc2ccc(Cl)cc2n1 + hydrogen atom, [H]", "bond_dissociation_enthalpy_kj_per_mol": 440}
{"bond": "C-H", "radicals_formed": "CC(=O)Nc1[c]cc2ccc(Cl)cc2n1 + hydrogen atom, [H]", "bond_dissociation_enthalpy_kj_per_mol": 477}
{"bond": "C-H", "radicals_formed": "CC(=O)Nc1c[c]c2ccc(Cl)cc2n1 + hydrogen atom, [H]", "bond_dissociation_enthalpy_kj_per_mol": 473}
{"bond": "C-H", "radicals_formed": "CC(=O)Nc1ccc2[c]cc(Cl)cc2n1 + hydrogen atom, [H]", "bond_dissociation_enthalpy_kj_per_mol": 474}
{"bond": "C-H", "radicals_formed": "CC(=O)Nc1ccc2c[c]c(Cl)cc2n1 + hydrogen atom, [H]", "bond_dissociation_enthalpy_kj_per_mol": 481}
{"bond": "C-H", "radicals_formed": "CC(=O)Nc1ccc2ccc(Cl)[c]c2n1 + hydrogen atom, [H]", "bond_dissociation_enthalpy_kj_per_mol": 488}

## CC(=O)Nc1ccc2ccc(F)cc2n1

{"bond": "C-C", "radicals_formed": "methyl radical, [CH3] + O=[C]Nc1ccc2ccc(F)cc2n1", "bond_dissociation_enthalpy_kj_per_mol": 371}
{"bond": "C-N", "radicals_formed": "acetyl radical, C[C]=O + [NH]c1ccc2ccc(F)cc2n1", "bond_dissociation_enthalpy_kj_per_mol": 367}
{"bond": "C-N", "radicals_formed": "CC([NH])=O + Fc1ccc2cc[c]nc2c1", "bond_dissociation_enthalpy_kj_per_mol": 462}
{"bond": "C-F", "radicals_formed": "CC(=O)Nc1ccc2cc[c]cc2n1 + fluorine atom, [F]", "bond_dissociation_enthalpy_kj_per_mol": 529}
{"bond": "C-H", "radicals_formed": "[CH2]C(=O)Nc1ccc2ccc(F)cc2n1 + hydrogen atom, [H]", "bond_dissociation_enthalpy_kj_per_mol": 410}
{"bond": "N-H", "radicals_formed": "CC(=O)[N]c1ccc2ccc(F)cc2n1 + hydrogen atom, [H]", "bond_dissociation_enthalpy_kj_per_mol": 440}
{"bond": "C-H", "radicals_formed": "CC(=O)Nc1[c]cc2ccc(F)cc2n1 + hydrogen atom, [H]", "bond_dissociation_enthalpy_kj_per_mol": 478}
{"bond": "C-H", "radicals_formed": "CC(=O)Nc1c[c]c2ccc(F)cc2n1 + hydrogen atom, [H]", "bond_dissociation_enthalpy_kj_per_mol": 472}
{"bond": "C-H", "radicals_formed": "CC(=O)Nc1ccc2[c]cc(F)cc2n1 + hydrogen atom, [H]", "bond_dissociation_enthalpy_kj_per_mol": 474}
{"bond": "C-H", "radicals_formed": "CC(=O)Nc1ccc2c[c]c(F)cc2n1 + hydrogen atom, [H]", "bond_dissociation_enthalpy_kj_per_mol": 483}
{"bond": "C-H", "radicals_formed": "CC(=O)Nc1ccc2ccc(F)[c]c2n1 + hydrogen atom, [H]", "bond_dissociation_enthalpy_kj_per_mol": 492}

## CC(=O)Nc1ccc2ccc(F)nc2c1

{"bond": "C-C", "radicals_formed": "methyl radical, [CH3] + O=[C]Nc1ccc2ccc(F)nc2c1", "bond_dissociation_enthalpy_kj_per_mol": 369}
{"bond": "C-N", "radicals_formed": "acetyl radical, C[C]=O + [NH]c1ccc2ccc(F)nc2c1", "bond_dissociation_enthalpy_kj_per_mol": 348}
{"bond": "C-N", "radicals_formed": "CC([NH])=O + Fc1ccc2cc[c]cc2n1", "bond_dissociation_enthalpy_kj_per_mol": 462}
{"bond": "C-F", "radicals_formed": "CC(=O)Nc1ccc2cc[c]nc2c1 + fluorine atom, [F]", "bond_dissociation_enthalpy_kj_per_mol": 528}
{"bond": "C-H", "radicals_formed": "[CH2]C(=O)Nc1ccc2ccc(F)nc2c1 + hydrogen atom, [H]", "bond_dissociation_enthalpy_kj_per_mol": 410}
{"bond": "N-H", "radicals_formed": "CC(=O)[N]c1ccc2ccc(F)nc2c1 + hydrogen atom, [H]", "bond_dissociation_enthalpy_kj_per_mol": 406}
{"bond": "C-H", "radicals_formed": "CC(=O)Nc1[c]cc2ccc(F)nc2c1 + hydrogen atom, [H]", "bond_dissociation_enthalpy_kj_per_mol": 475}
{"bond": "C-H", "radicals_formed": "CC(=O)Nc1c[c]c2ccc(F)nc2c1 + hydrogen atom, [H]", "bond_dissociation_enthalpy_kj_per_mol": 473}
{"bond": "C-H", "radicals_formed": "CC(=O)Nc1ccc2[c]cc(F)nc2c1 + hydrogen atom, [H]", "bond_dissociation_enthalpy_kj_per_mol": 474}
{"bond": "C-H", "radicals_formed": "CC(=O)Nc1ccc2c[c]c(F)nc2c1 + hydrogen atom, [H]", "bond_dissociation_enthalpy_kj_per_mol": 482}
{"bond": "C-H", "radicals_formed": "CC(=O)Nc1[c]c2nc(F)ccc2cc1 + hydrogen atom, [H]", "bond_dissociation_enthalpy_kj_per_mol": 484}

## CC(=O)Nc1ccc2ccc(N)cc2n1

{"bond": "C-C", "radicals_formed": "methyl radical, [CH3] + Nc1ccc2ccc(N[C]=O)nc2c1", "bond_dissociation_enthalpy_kj_per_mol": 369}
{"bond": "C-N", "radicals_formed": "acetyl radical, C[C]=O + [NH]c1ccc2ccc(N)cc2n1", "bond_dissociation_enthalpy_kj_per_mol": 365}
{"bond": "C-N", "radicals_formed": "CC([NH])=O + Nc1ccc2cc[c]nc2c1", "bond_dissociation_enthalpy_kj_per_mol": 460}
{"bond": "C-N", "radicals_formed": "CC(=O)Nc1ccc2cc[c]cc2n1 + amino radical, [NH2]", "bond_dissociation_enthalpy_kj_per_mol": 439}
{"bond": "C-H", "radicals_formed": "[CH2]C(=O)Nc1ccc2ccc(N)cc2n1 + hydrogen atom, [H]", "bond_dissociation_enthalpy_kj_per_mol": 410}
{"bond": "N-H", "radicals_formed": "CC(=O)[N]c1ccc2ccc(N)cc2n1 + hydrogen atom, [H]", "bond_dissociation_enthalpy_kj_per_mol": 424}
{"bond": "C-H", "radicals_formed": "CC(=O)Nc1[c]cc2ccc(N)cc2n1 + hydrogen atom, [H]", "bond_dissociation_enthalpy_kj_per_mol": 478}
{"bond": "C-H", "radicals_formed": "CC(=O)Nc1c[c]c2ccc(N)cc2n1 + hydrogen atom, [H]", "bond_dissociation_enthalpy_kj_per_mol": 471}
{"bond": "C-H", "radicals_formed": "CC(=O)Nc1ccc2[c]cc(N)cc2n1 + hydrogen atom, [H]", "bond_dissociation_enthalpy_kj_per_mol": 472}
{"bond": "C-H", "radicals_formed": "CC(=O)Nc1ccc2c[c]c(N)cc2n1 + hydrogen atom, [H]", "bond_dissociation_enthalpy_kj_per_mol": 475}
{"bond": "N-H", "radicals_formed": "CC(=O)Nc1ccc2ccc([NH])cc2n1 + hydrogen atom, [H]", "bond_dissociation_enthalpy_kj_per_mol": 381}
{"bond": "C-H", "radicals_formed": "CC(=O)Nc1ccc2ccc(N)[c]c2n1 + hydrogen atom, [H]", "bond_dissociation_enthalpy_kj_per_mol": 484}

## CC(=O)Nc1ccc2ccc(N)nc2c1

{"bond": "C-C", "radicals_formed": "methyl radical, [CH3] + Nc1ccc2ccc(N[C]=O)cc2n1", "bond_dissociation_enthalpy_kj_per_mol": 367}
{"bond": "C-N", "radicals_formed": "acetyl radical, C[C]=O + [NH]c1ccc2ccc(N)nc2c1", "bond_dissociation_enthalpy_kj_per_mol": 345}
{"bond": "C-N", "radicals_formed": "CC([NH])=O + Nc1ccc2cc[c]cc2n1", "bond_dissociation_enthalpy_kj_per_mol": 460}
{"bond": "C-N", "radicals_formed": "CC(=O)Nc1ccc2cc[c]nc2c1 + amino radical, [NH2]", "bond_dissociation_enthalpy_kj_per_mol": 439}
{"bond": "C-H", "radicals_formed": "[CH2]C(=O)Nc1ccc2ccc(N)nc2c1 + hydrogen atom, [H]", "bond_dissociation_enthalpy_kj_per_mol": 410}
{"bond": "N-H", "radicals_formed": "CC(=O)[N]c1ccc2ccc(N)nc2c1 + hydrogen atom, [H]", "bond_dissociation_enthalpy_kj_per_mol": 402}
{"bond": "C-H", "radicals_formed": "CC(=O)Nc1[c]cc2ccc(N)nc2c1 + hydrogen atom, [H]", "bond_dissociation_enthalpy_kj_per_mol": 476}
{"bond": "C-H", "radicals_formed": "CC(=O)Nc1c[c]c2ccc(N)nc2c1 + hydrogen atom, [H]", "bond_dissociation_enthalpy_kj_per_mol": 471}
{"bond": "C-H", "radicals_formed": "CC(=O)Nc1ccc2[c]cc(N)nc2c1 + hydrogen atom, [H]", "bond_dissociation_enthalpy_kj_per_mol": 471}
{"bond": "C-H", "radicals_formed": "CC(=O)Nc1ccc2c[c]c(N)nc2c1 + hydrogen atom, [H]", "bond_dissociation_enthalpy_kj_per_mol": 472}
{"bond": "N-H", "radicals_formed": "CC(=O)Nc1ccc2ccc([NH])nc2c1 + hydrogen atom, [H]", "bond_dissociation_enthalpy_kj_per_mol": 401}
{"bond": "C-H", "radicals_formed": "CC(=O)Nc1[c]c2nc(N)ccc2cc1 + hydrogen atom, [H]", "bond_dissociation_enthalpy_kj_per_mol": 482}

## CC(=O)Nc1ccc2ccc(OC(C)=O)cc2n1

{"bond": "C-C", "radicals_formed": "methyl radical, [CH3] + CC(=O)Oc1ccc2ccc(N[C]=O)nc2c1", "bond_dissociation_enthalpy_kj_per_mol": 370}
{"bond": "C-N", "radicals_formed": "acetyl radical, C[C]=O + CC(=O)Oc1ccc2ccc([NH])nc2c1", "bond_dissociation_enthalpy_kj_per_mol": 366}
{"bond": "C-N", "radicals_formed": "CC([NH])=O + CC(=O)Oc1ccc2cc[c]nc2c1", "bond_dissociation_enthalpy_kj_per_mol": 461}
{"bond": "C-O", "radicals_formed": "CC(=O)Nc1ccc2cc[c]cc2n1 + CC([O])=O", "bond_dissociation_enthalpy_kj_per_mol": 419}
{"bond": "C-O", "radicals_formed": "CC(=O)Nc1ccc2ccc([O])cc2n1 + acetyl radical, C[C]=O", "bond_dissociation_enthalpy_kj_per_mol": 316}
{"bond": "C-C", "radicals_formed": "CC(=O)Nc1ccc2ccc(O[C]=O)cc2n1 + methyl radical, [CH3]", "bond_dissociation_enthalpy_kj_per_mol": 389}
{"bond": "C-H", "radicals_formed": "[CH2]C(=O)Nc1ccc2ccc(OC(C)=O)cc2n1 + hydrogen atom, [H]", "bond_dissociation_enthalpy_kj_per_mol": 410}
{"bond": "N-H", "radicals_formed": "CC(=O)[N]c1ccc2ccc(OC(C)=O)cc2n1 + hydrogen atom, [H]", "bond_dissociation_enthalpy_kj_per_mol": 438}
{"bond": "C-H", "radicals_formed": "CC(=O)Nc1[c]cc2ccc(OC(C)=O)cc2n1 + hydrogen atom, [H]", "bond_dissociation_enthalpy_kj_per_mol": 477}
{"bond": "C-H", "radicals_formed": "CC(=O)Nc1c[c]c2ccc(OC(C)=O)cc2n1 + hydrogen atom, [H]", "bond_dissociation_enthalpy_kj_per_mol": 472}
{"bond": "C-H", "radicals_formed": "CC(=O)Nc1ccc2[c]cc(OC(C)=O)cc2n1 + hydrogen atom, [H]", "bond_dissociation_enthalpy_kj_per_mol": 474}
{"bond": "C-H", "radicals_formed": "CC(=O)Nc1ccc2c[c]c(OC(C)=O)cc2n1 + hydrogen atom, [H]", "bond_dissociation_enthalpy_kj_per_mol": 478}
{"bond": "C-H", "radicals_formed": "[CH2]C(=O)Oc1ccc2ccc(NC(C)=O)nc2c1 + hydrogen atom, [H]", "bond_dissociation_enthalpy_kj_per_mol": 412}
{"bond": "C-H", "radicals_formed": "CC(=O)Nc1ccc2ccc(OC(C)=O)[c]c2n1 + hydrogen atom, [H]", "bond_dissociation_enthalpy_kj_per_mol": 489}

## CC(=O)Nc1ccc2ccc(S)cc2n1

{"bond": "C-C", "radicals_formed": "methyl radical, [CH3] + O=[C]Nc1ccc2ccc(S)cc2n1", "bond_dissociation_enthalpy_kj_per_mol": 371}
{"bond": "C-N", "radicals_formed": "acetyl radical, C[C]=O + [NH]c1ccc2ccc(S)cc2n1", "bond_dissociation_enthalpy_kj_per_mol": 366}
{"bond": "C-N", "radicals_formed": "CC([NH])=O + Sc1ccc2cc[c]nc2c1", "bond_dissociation_enthalpy_kj_per_mol": 461}
{"bond": "C-S", "radicals_formed": "CC(=O)Nc1ccc2cc[c]cc2n1 + sulfanyl radical, [SH]", "bond_dissociation_enthalpy_kj_per_mol": 369}
{"bond": "C-H", "radicals_formed": "[CH2]C(=O)Nc1ccc2ccc(S)cc2n1 + hydrogen atom, [H]", "bond_dissociation_enthalpy_kj_per_mol": 410}
{"bond": "N-H", "radicals_formed": "CC(=O)[N]c1ccc2ccc(S)cc2n1 + hydrogen atom, [H]", "bond_dissociation_enthalpy_kj_per_mol": 438}
{"bond": "C-H", "radicals_formed": "CC(=O)Nc1[c]cc2ccc(S)cc2n1 + hydrogen atom, [H]", "bond_dissociation_enthalpy_kj_per_mol": 478}
{"bond": "C-H", "radicals_formed": "CC(=O)Nc1c[c]c2ccc(S)cc2n1 + hydrogen atom, [H]", "bond_dissociation_enthalpy_kj_per_mol": 472}
{"bond": "C-H", "radicals_formed": "CC(=O)Nc1ccc2[c]cc(S)cc2n1 + hydrogen atom, [H]", "bond_dissociation_enthalpy_kj_per_mol": 473}
{"bond": "C-H", "radicals_formed": "CC(=O)Nc1ccc2c[c]c(S)cc2n1 + hydrogen atom, [H]", "bond_dissociation_enthalpy_kj_per_mol": 475}
{"bond": "S-H", "radicals_formed": "CC(=O)Nc1ccc2ccc([S])cc2n1 + hydrogen atom, [H]", "bond_dissociation_enthalpy_kj_per_mol": 339}
{"bond": "C-H", "radicals_formed": "CC(=O)Nc1ccc2ccc(S)[c]c2n1 + hydrogen atom, [H]", "bond_dissociation_enthalpy_kj_per_mol": 481}

## CC(=O)Oc1ccc2ccc(Br)nc2c1

{"bond": "C-C", "radicals_formed": "methyl radical, [CH3] + O=[C]Oc1ccc2ccc(Br)nc2c1", "bond_dissociation_enthalpy_kj_per_mol": 392}
{"bond": "C-O", "radicals_formed": "acetyl radical, C[C]=O + [O]c1ccc2ccc(Br)nc2c1", "bond_dissociation_enthalpy_kj_per_mol": 320}
{"bond": "C-O", "radicals_formed": "CC([O])=O + Brc1ccc2cc[c]cc2n1", "bond_dissociation_enthalpy_kj_per_mol": 419}
{"bond": "C-Br", "radicals_formed": "CC(=O)Oc1ccc2cc[c]nc2c1 + bromine atom, [Br]", "bond_dissociation_enthalpy_kj_per_mol": 323}
{"bond": "C-H", "radicals_formed": "[CH2]C(=O)Oc1ccc2ccc(Br)nc2c1 + hydrogen atom, [H]", "bond_dissociation_enthalpy_kj_per_mol": 412}
{"bond": "C-H", "radicals_formed": "CC(=O)Oc1[c]cc2ccc(Br)nc2c1 + hydrogen atom, [H]", "bond_dissociation_enthalpy_kj_per_mol": 478}
{"bond": "C-H", "radicals_formed": "CC(=O)Oc1c[c]c2ccc(Br)nc2c1 + hydrogen atom, [H]", "bond_dissociation_enthalpy_kj_per_mol": 475}
{"bond": "C-H", "radicals_formed": "CC(=O)Oc1ccc2[c]cc(Br)nc2c1 + hydrogen atom, [H]", "bond_dissociation_enthalpy_kj_per_mol": 472}
{"bond": "C-H", "radicals_formed": "CC(=O)Oc1ccc2c[c]c(Br)nc2c1 + hydrogen atom, [H]", "bond_dissociation_enthalpy_kj_per_mol": 480}
{"bond": "C-H", "radicals_formed": "CC(=O)Oc1[c]c2nc(Br)ccc2cc1 + hydrogen atom, [H]", "bond_dissociation_enthalpy_kj_per_mol": 487}